Relaxed molecules, computed positions (Å). Atoms in no particular order

atom x y z
H1 0.097 -1.100 -0.685
H2 0.695 2.339 0.658
C3 -0.199 0.408 0.792
H4 0.465 0.032 1.576
C5 -1.211 -1.880 0.771
H6 3.040 0.564 -2.230
O7 -0.885 -2.109 1.907
H8 -2.294 -3.393 0.672
H9 -0.131 1.842 -0.815
H10 2.568 0.698 0.147
H11 -1.513 -0.397 -0.721
C12 -0.715 -0.728 -0.057
C13 2.086 0.922 -1.875
O14 -2.045 -2.674 0.077
H15 1.356 1.220 -2.617
N16 -1.275 1.109 1.567
O17 -2.377 0.647 1.414
C18 1.817 1.006 -0.573
C19 0.520 1.494 -0.010

SMILES: C=CC[C@H](CC(=O)O)N=O

---

atom x y z
F1 -0.987 3.850 -1.350
C2 -0.094 2.265 0.944
H3 2.340 -4.185 -0.061
H4 -0.389 4.196 1.415
N5 -0.836 3.448 0.909
S6 1.255 2.202 1.887
C7 1.250 -0.262 -0.248
H8 -2.000 -0.943 0.419
C9 -0.492 -2.414 -0.009
C10 1.356 -4.055 -0.508
H11 -1.179 -3.245 0.090
C12 -1.621 3.873 -0.173
F13 -2.711 3.103 -0.330
C14 1.705 -1.562 -0.414
C15 0.847 -2.657 -0.299
H16 0.681 -4.787 -0.068
H17 1.926 0.574 -0.342
C18 -0.088 -0.042 0.060
H19 2.750 -1.726 -0.641
H20 -1.556 1.388 -0.140
N21 -0.618 1.266 0.205
F22 -2.021 5.116 0.053
C23 -0.960 -1.118 0.174
H24 1.443 -4.280 -1.572

SMILES: Cc1ccc(NC(=S)NC(F)(F)F)cc1

---

atom x y z
H1 -0.384 0.705 2.926
H2 -2.669 0.130 -2.391
C3 0.634 -1.969 0.348
C4 -0.096 -0.050 2.206
H5 -2.526 -1.343 -0.732
C6 0.204 1.359 -1.546
H7 -1.523 -2.754 -1.102
N8 2.005 -0.360 3.375
H9 -1.911 0.118 1.091
H10 -1.245 0.370 -3.466
H11 2.471 -2.123 1.447
H12 2.978 -0.541 3.193
C13 -1.579 0.139 -2.452
O14 -1.184 1.153 -1.564
H15 0.626 1.356 -2.555
H16 0.720 0.614 -0.938
F17 -0.051 2.838 0.277
C18 1.154 -0.663 2.312
C19 1.509 -1.632 1.370
C20 0.460 2.720 -0.949
C21 -1.505 -1.680 -0.929
O22 -1.045 -1.111 -2.161
C23 -0.611 -1.352 0.230
C24 -0.960 -0.392 1.176
F25 -0.052 3.701 -1.693
H26 1.868 0.557 3.766
F27 1.781 2.927 -0.860
H28 0.928 -2.716 -0.378

SMILES: Nc1ccc(COCOCC(F)(F)F)cc1

---

atom x y z
H1 0.938 3.062 0.800
O2 0.542 -0.281 -1.254
O3 -2.084 -0.796 -0.403
N4 -0.547 -2.514 -0.097
H5 2.011 1.664 0.823
H6 1.364 1.527 -1.494
C7 1.130 2.098 0.332
H8 -1.755 -0.565 -1.280
H9 -1.289 -1.160 1.394
H10 -0.344 1.187 1.593
H11 -0.917 1.560 -0.032
C12 -0.970 -1.188 0.349
H13 0.086 -2.935 0.571
H14 -1.359 -3.112 -0.169
O15 1.400 2.369 -1.029
H16 1.062 -0.630 0.718
C17 -0.067 1.181 0.536
H18 0.586 -1.218 -1.489
C19 0.213 -0.250 0.134

SMILES: N[C@H](O)[C@@H](O)CCO